# Calculated bond lengths and angles (isolated molecules, atoms numbered as in the SMILES, hydrogens last)

## N#Cc1ccc(C2CCC2)o1

{"bond": "N1#C2", "length_angstrom": 1.159}
{"bond": "C2-C3", "length_angstrom": 1.416}
{"bond": "C3:C4", "length_angstrom": 1.360}
{"bond": "C4:C5", "length_angstrom": 1.425}
{"bond": "C5:C6", "length_angstrom": 1.362}
{"bond": "C6-C7", "length_angstrom": 1.475}
{"bond": "C7-C8", "length_angstrom": 1.551}
{"bond": "C8-C9", "length_angstrom": 1.543}
{"bond": "C9-C10", "length_angstrom": 1.543}
{"bond": "C6:O11", "length_angstrom": 1.362}
{"bond": "O11:C3", "length_angstrom": 1.363}
{"bond": "C10-C7", "length_angstrom": 1.551}
{"bond": "C4-H12", "length_angstrom": 1.075}
{"bond": "C5-H13", "length_angstrom": 1.075}
{"bond": "C7-H14", "length_angstrom": 1.090}
{"bond": "C8-H15", "length_angstrom": 1.089}
{"bond": "C8-H16", "length_angstrom": 1.087}
{"bond": "C9-H17", "length_angstrom": 1.089}
{"bond": "C9-H18", "length_angstrom": 1.086}
{"bond": "C10-H19", "length_angstrom": 1.087}
{"bond": "C10-H20", "length_angstrom": 1.089}

{"angle": "N1-C2-C3", "value_degrees": 179.1}
{"angle": "C2-C3-C4", "value_degrees": 131.8}
{"angle": "C2-C3-O11", "value_degrees": 117.4}
{"angle": "C4-C3-O11", "value_degrees": 110.8}
{"angle": "C3-C4-C5", "value_degrees": 105.7}
{"angle": "C4-C5-C6", "value_degrees": 106.8}
{"angle": "C5-C6-C7", "value_degrees": 133.5}
{"angle": "C5-C6-O11", "value_degrees": 110.0}
{"angle": "C7-C6-O11", "value_degrees": 116.6}
{"angle": "C6-C7-C8", "value_degrees": 119.2}
{"angle": "C6-C7-C10", "value_degrees": 119.3}
{"angle": "C8-C7-C10", "value_degrees": 87.7}
{"angle": "C7-C8-C9", "value_degrees": 88.2}
{"angle": "C8-C9-C10", "value_degrees": 88.2}

## N#Cc1ccc(OC(F)(F)F)o1

{"bond": "N1#C2", "length_angstrom": 1.159}
{"bond": "C2-C3", "length_angstrom": 1.414}
{"bond": "C3:C4", "length_angstrom": 1.357}
{"bond": "C4:C5", "length_angstrom": 1.429}
{"bond": "C5:C6", "length_angstrom": 1.356}
{"bond": "C6-O7", "length_angstrom": 1.353}
{"bond": "O7-C8", "length_angstrom": 1.361}
{"bond": "C8-F9", "length_angstrom": 1.312}
{"bond": "C8-F10", "length_angstrom": 1.327}
{"bond": "C8-F11", "length_angstrom": 1.327}
{"bond": "C6:O12", "length_angstrom": 1.336}
{"bond": "O12:C3", "length_angstrom": 1.373}
{"bond": "C4-H13", "length_angstrom": 1.075}
{"bond": "C5-H14", "length_angstrom": 1.073}

{"angle": "N1-C2-C3", "value_degrees": 178.4}
{"angle": "C2-C3-C4", "value_degrees": 132.3}
{"angle": "C2-C3-O12", "value_degrees": 117.3}
{"angle": "C4-C3-O12", "value_degrees": 110.4}
{"angle": "C3-C4-C5", "value_degrees": 106.6}
{"angle": "C4-C5-C6", "value_degrees": 104.5}
{"angle": "C5-C6-O7", "value_degrees": 135.5}
{"angle": "C5-C6-O12", "value_degrees": 113.1}
{"angle": "O7-C6-O12", "value_degrees": 111.4}
{"angle": "C6-O7-C8", "value_degrees": 117.2}
{"angle": "O7-C8-F9", "value_degrees": 107.0}
{"angle": "O7-C8-F10", "value_degrees": 111.9}
{"angle": "O7-C8-F11", "value_degrees": 111.9}
{"angle": "F9-C8-F10", "value_degrees": 109.2}

## NC(=O)c1ccc(N)o1

{"bond": "N1-C2", "length_angstrom": 1.361}
{"bond": "C2=O3", "length_angstrom": 1.218}
{"bond": "C2-C4", "length_angstrom": 1.465}
{"bond": "C4:C5", "length_angstrom": 1.355}
{"bond": "C5:C6", "length_angstrom": 1.428}
{"bond": "C6:C7", "length_angstrom": 1.362}
{"bond": "C7-N8", "length_angstrom": 1.381}
{"bond": "C7:O9", "length_angstrom": 1.349}
{"bond": "O9:C4", "length_angstrom": 1.382}
{"bond": "N1-H10", "length_angstrom": 1.002}
{"bond": "N1-H11", "length_angstrom": 1.003}
{"bond": "C5-H12", "length_angstrom": 1.075}
{"bond": "C6-H13", "length_angstrom": 1.075}
{"bond": "N8-H14", "length_angstrom": 1.006}
{"bond": "N8-H15", "length_angstrom": 1.008}

{"angle": "N1-C2-O3", "value_degrees": 123.3}
{"angle": "N1-C2-C4", "value_degrees": 115.3}
{"angle": "O3-C2-C4", "value_degrees": 121.4}
{"angle": "C2-C4-C5", "value_degrees": 131.6}
{"angle": "C2-C4-O9", "value_degrees": 118.7}
{"angle": "C5-C4-O9", "value_degrees": 109.7}
{"angle": "C4-C5-C6", "value_degrees": 106.9}
{"angle": "C5-C6-C7", "value_degrees": 105.6}
{"angle": "C6-C7-N8", "value_degrees": 133.5}
{"angle": "C6-C7-O9", "value_degrees": 111.2}
{"angle": "N8-C7-O9", "value_degrees": 115.1}
{"angle": "C7-O9-C4", "value_degrees": 106.5}